**Geometry, computed (isolated molecules, Å, at the energy minimum)**

20
C9H9ClO
H -2.77 2.82 -0.11
C 2.05 -2.23 -1.62
C 1.37 -1.44 -0.52
C -0.19 0.31 1.29
H 2.56 -1.56 -2.31
H 2.79 -2.91 -1.19
C -2.05 2.12 0.28
H 2.10 -0.88 0.08
H 0.52 -0.39 1.71
O 0.13 -0.37 -2.24
C -1.85 2.04 1.66
C -0.40 0.40 -0.08
C -1.33 1.31 -0.58
C 0.35 -0.46 -1.05
C -0.92 1.13 2.15
H -2.40 2.66 2.34
H 1.33 -2.80 -2.19
Cl -0.66 1.02 3.85
H 0.86 -2.11 0.19
H -1.48 1.36 -1.65
SMILES: CCC(=O)c1cccc(Cl)c1